Conformers (calculated, gas phase, atoms numbered as in the SMILES, hydrogens last, ±0.4 kJ/mol)

C[C@H](C(N)=O)[C@]1(NN)C[C@@H](O)CO1:

conformer,shape,energy above the lowest (kJ/mol)
1,C1-C2-C3-N4 179°; C2-C3-N4-H18 18°; C1-C2-C6-N7 -159°; C2-C6-N7-N8 174°; C6-N7-N8-H21 160°,0.00
2,C1-C2-C3-N4 145°; C2-C3-N4-H18 174°; C1-C2-C6-N7 178°; C2-C6-N7-N8 53°; C6-N7-N8-H21 47°; hydrogen bond N8-H···O13 2.26 Å,11.12
3,C1-C2-C3-N4 0°; C2-C3-N4-H18 178°; C1-C2-C6-N7 -157°; C2-C6-N7-N8 -169°; C6-N7-N8-H21 109°; hydrogen bond N7-H···O5 2.02 Å,14.50
4,C1-C2-C3-N4 176°; C2-C3-N4-H18 174°; C1-C2-C6-N7 -160°; C2-C6-N7-N8 176°; C6-N7-N8-H21 -28°,14.92
5,C1-C2-C3-N4 -180°; C2-C3-N4-H18 17°; C1-C2-C6-N7 -163°; C2-C6-N7-N8 170°; C6-N7-N8-H21 -34°,25.05

CN[C@]1(Sc2cnsn2)CCCNC1:

conformer,shape,energy above the lowest (kJ/mol)
1,C1-N2-C3-S4 -56°; N2-C3-S4-C5 -54°; C3-S4-C5-C6 -179°; N2 on C3 equatorial; S4 on C3 axial; hydrogen bond N2-H···N9 2.26 Å,0.00
2,C1-N2-C3-S4 -57°; N2-C3-S4-C5 -66°; C3-S4-C5-C6 -139°; N2 on C3 equatorial; S4 on C3 axial,0.89
3,C1-N2-C3-S4 70°; N2-C3-S4-C5 -178°; C3-S4-C5-C6 171°; N2 on C3 axial; S4 on C3 equatorial,7.89
4,C1-N2-C3-S4 72°; N2-C3-S4-C5 65°; C3-S4-C5-C6 -69°; N2 on C3 equatorial; S4 on C3 axial,14.98
5,C1-N2-C3-S4 73°; N2-C3-S4-C5 62°; C3-S4-C5-C6 -74°; N2 on C3 equatorial; S4 on C3 axial,15.00

C[Si](C)(C)c1cccc(CS[C@H]2S[C@H](O[C@@H](S)Br)CC[C@H]2NN)c1:

conformer,shape,energy above the lowest (kJ/mol)
1,C1-Si2-C5-C6 -149°; C8-C9-C10-S11 -129°; C9-C10-S11-C12 44°; C10-S11-C12-S13 71°; S13-C14-O15-C16 107°; S11 on C12 equatorial; O15 on C14 axial; N22 on C21 axial,0.00
2,C1-Si2-C5-C6 -124°; C8-C9-C10-S11 -70°; C9-C10-S11-C12 -78°; C10-S11-C12-S13 -32°; S13-C14-O15-C16 65°; S11 on C12 equatorial; O15 on C14 axial; N22 on C21 axial,11.93
3,C1-Si2-C5-C6 -93°; C8-C9-C10-S11 -119°; C9-C10-S11-C12 56°; C10-S11-C12-S13 78°; S13-C14-O15-C16 55°,12.36
4,C1-Si2-C5-C6 123°; C8-C9-C10-S11 -81°; C9-C10-S11-C12 -65°; C10-S11-C12-S13 143°; S13-C14-O15-C16 55°,19.50
5,C1-Si2-C5-C6 -84°; C8-C9-C10-S11 -55°; C9-C10-S11-C12 -54°; C10-S11-C12-S13 133°; S13-C14-O15-C16 175°,20.33

C[Si](C)(C)c1cccc(CS[C@H]2S[C@H](O[C@@H](S)Br)CC[C@@H]2NN)c1:

conformer,shape,energy above the lowest (kJ/mol)
1,C1-Si2-C5-C6 130°; C8-C9-C10-S11 78°; C9-C10-S11-C12 57°; C10-S11-C12-S13 64°; S13-C14-O15-C16 77°; S11 on C12 axial; O15 on C14 equatorial; N22 on C21 axial,0.00
2,C1-Si2-C5-C6 0°; C8-C9-C10-S11 70°; C9-C10-S11-C12 55°; C10-S11-C12-S13 58°; S13-C14-O15-C16 118°; S11 on C12 axial; O15 on C14 equatorial; N22 on C21 axial,4.30
3,C1-Si2-C5-C6 -4°; C8-C9-C10-S11 -103°; C9-C10-S11-C12 -166°; C10-S11-C12-S13 176°; S13-C14-O15-C16 115°; S11 on C12 axial; O15 on C14 equatorial; N22 on C21 axial,7.04
4,C1-Si2-C5-C6 177°; C8-C9-C10-S11 133°; C9-C10-S11-C12 -45°; C10-S11-C12-S13 174°; S13-C14-O15-C16 75°; S11 on C12 axial; O15 on C14 equatorial; N22 on C21 axial,12.06
5,C1-Si2-C5-C6 65°; C8-C9-C10-S11 -111°; C9-C10-S11-C12 57°; C10-S11-C12-S13 61°; S13-C14-O15-C16 69°; S11 on C12 axial; O15 on C14 equatorial; N22 on C21 axial,13.61

CC(=O)Oc1cc(C#N)on1:

conformer,shape,energy above the lowest (kJ/mol)
1,C1-C2-O4-C5 -180°; C2-O4-C5-C6 0°,0.00
2,C1-C2-O4-C5 -18°; C2-O4-C5-C6 143°,19.24

CC(=O)N[C@H](N)C(=O)OCC(=O)O:

conformer,shape,energy above the lowest (kJ/mol)
1,C1-C2-N4-C5 -178°; C2-N4-C5-N6 -68°; N4-C5-N6-H19 -60°; N4-C5-C7-O8 3°; C5-C7-O9-C10 -173°,0.00
2,C1-C2-N4-C5 177°; C2-N4-C5-N6 -158°; N4-C5-N6-H19 88°; N4-C5-C7-O8 155°; C5-C7-O9-C10 -163°; hydrogen bond O13-H···O3 1.89 Å,1.90
3,C1-C2-N4-C5 178°; C2-N4-C5-N6 175°; N4-C5-N6-H19 165°; N4-C5-C7-O8 46°; C5-C7-O9-C10 -170°,2.64
4,C1-C2-N4-C5 -174°; C2-N4-C5-N6 -177°; N4-C5-N6-H19 98°; N4-C5-C7-O8 27°; C5-C7-O9-C10 -165°,5.40
5,C1-C2-N4-C5 -174°; C2-N4-C5-N6 -176°; N4-C5-N6-H19 95°; N4-C5-C7-O8 27°; C5-C7-O9-C10 -165°,5.49